## Computed effects of one substituent (isolated molecules, 298.15 K, ±0.5 kcal/mol)

### Bond dissociation enthalpy

substituent: molecule | product | bond dissociation enthalpy (kcal/mol)
dimethylamino: CN(C)c1ccc2c(Br)c[nH]c2c1 | CN(C)c1ccc2c(Br)[c][nH]c2c1 + [H] | 120.5
tert-butyl: CC(C)(C)c1ccc2c(Br)c[nH]c2c1 | CC(C)(C)c1ccc2c(Br)[c][nH]c2c1 + [H] | 120.7
isopropyl: CC(C)c1ccc2c(Br)c[nH]c2c1 | CC(C)c1ccc2c(Br)[c][nH]c2c1 + [H] | 120.7
cyclopropyl: Brc1c[nH]c2cc(C3CC3)ccc12 | Brc1[c][nH]c2cc(C3CC3)ccc12 + [H] | 120.7
acetyl: CC(=O)c1ccc2c(Br)c[nH]c2c1 | CC(=O)c1ccc2c(Br)[c][nH]c2c1 + [H] | 120.7
methylthio: CSc1ccc2c(Br)c[nH]c2c1 | CSc1ccc2c(Br)[c][nH]c2c1 + [H] | 120.8
ethynyl: C#Cc1ccc2c(Br)c[nH]c2c1 | C#Cc1ccc2c(Br)[c][nH]c2c1 + [H] | 120.9
bromo: Brc1ccc2c(Br)c[nH]c2c1 | Brc1ccc2c(Br)[c][nH]c2c1 + [H] | 120.9

substituent: molecule | product | bond dissociation enthalpy (kcal/mol)
cyclopropyl: BrC1CN(C2CC2)CCO1 | BrC1CN(C2CC2)[CH]CO1 + [H] | 90.9
ethyl: CCN1CCOC(Br)C1 | CCN1[CH]COC(Br)C1 + [H] | 92.7
dimethylamino: CN(C)N1CCOC(Br)C1 | CN(C)N1[CH]COC(Br)C1 + [H] | 93.0
hydroxy: ON1CCOC(Br)C1 | ON1[CH]COC(Br)C1 + [H] | 93.7
trifluoromethyl: FC(F)(F)N1CCOC(Br)C1 | FC(F)(F)N1[CH]COC(Br)C1 + [H] | 94.0
ethynyl: C#CN1CCOC(Br)C1 | C#CN1[CH]COC(Br)C1 + [H] | 94.3
acetamido: CC(=O)NN1CCOC(Br)C1 | CC(=O)NN1[CH]COC(Br)C1 + [H] | 94.5
aminomethyl: NCN1CCOC(Br)C1 | NCN1[CH]COC(Br)C1 + [H] | 95.4

### Exchange of diazo nitrogen for water with O

substituent: molecule | product | reaction enthalpy (kcal/mol)
acetoxy: CC(=O)OC(C)=[N+]=[N-] | CC(=O)OC(C)O + N#N | -76.8
bromo: CC(Br)=[N+]=[N-] | CC(O)Br + N#N | -68.3
amino: CC(N)=[N+]=[N-] | CC(N)O + N#N | -66.8
trifluoromethyl: CC(=[N+]=[N-])C(F)(F)F | CC(O)C(F)(F)F + N#N | -62.2
hydroxymethyl: CC(CO)=[N+]=[N-] | CC(O)CO + N#N | -61.0
4-methylphenyl: CC(=[N+]=[N-])c1ccc(C)cc1 | Cc1ccc(C(C)O)cc1 + N#N | -54.7
vinyl: C=CC(C)=[N+]=[N-] | C=CC(C)O + N#N | -53.4
formyl: CC(C=O)=[N+]=[N-] | CC(O)C=O + N#N | -51.0